**Geometry, calculated (isolated molecules, Å, at the energy minimum)**

**COC/C=N\Cc1ccc(C(F)(F)F)cc1, C11H12F3NO**

28
COC/C=N\Cc1ccc(C(F)(F)F)cc1 C11H12F3NO
H 1.95 -0.51 0.09
C -1.32 0.43 -1.79
C -0.67 1.60 0.65
H 2.16 -0.89 3.15
C -1.27 -0.35 -0.63
F -1.27 3.90 -2.73
H 0.66 -3.18 2.21
H -1.46 -1.41 -0.68
C -0.90 -0.61 1.84
H -1.57 -0.03 -2.73
C 1.35 -2.46 1.79
H -0.41 2.05 1.60
C -1.03 2.60 -2.97
H 2.96 -1.95 -0.21
F 0.15 2.54 -3.60
H 2.36 -2.87 1.89
N 0.32 -0.33 2.60
C -0.94 0.23 0.59
H -0.50 3.43 -0.45
C 1.28 -1.15 2.56
H -1.01 -1.66 1.57
C -0.71 2.37 -0.50
H -1.73 -0.33 2.49
C 1.95 -1.53 -0.28
C -1.04 1.79 -1.72
F -1.96 2.19 -3.85
O 1.02 -2.33 0.42
H 1.64 -1.53 -1.32

Rotational constants (GHz): 1.175, 0.255, 0.237

**COP(=O)(CCCSC)OC, C6H15O3PS**

26
COP(=O)(CCCSC)OC C6H15O3PS
O -1.78 -1.86 0.21
C 2.68 1.83 1.84
H -2.29 -3.28 1.56
H -1.60 -1.52 -3.83
P -0.62 -1.06 -0.54
H -0.44 0.47 1.23
H -2.07 -2.64 -2.53
H -1.25 -2.00 2.22
H 1.40 0.93 -0.48
C -1.44 -2.65 1.36
H 1.37 3.41 -0.23
C 0.46 1.47 -0.46
C -1.32 -1.93 -2.87
H 3.12 1.78 2.84
O -1.27 -0.82 -1.96
C 0.62 2.79 0.28
O 0.67 -1.75 -0.51
H -0.55 -3.25 1.15
C -0.62 0.58 0.15
S 1.09 2.64 2.02
H -0.35 -2.41 -2.93
H 3.34 2.41 1.20
H -0.32 3.35 0.29
H 2.58 0.82 1.45
H 0.20 1.69 -1.50
H -1.61 1.01 0.04

Rotational constants (GHz): 1.436, 0.405, 0.365

**C=C/C=C(\C(=O)C#N)[Si](C)(C)C, C9H13NOSi**

25
C=C/C=C(\C(=O)C#N)[Si](C)(C)C C9H13NOSi
C 0.33 -0.40 0.35
H -0.79 3.45 0.74
C -1.46 -3.64 -0.07
O 1.96 0.43 1.83
H -0.97 0.60 -2.44
Si 0.02 1.36 -0.29
C -0.50 -1.42 -0.01
C 1.61 2.03 -1.00
H -1.29 -1.17 -0.71
C -0.59 2.44 1.10
H -1.51 -4.67 0.25
H -2.24 0.92 -1.25
C 2.11 -1.84 1.48
C -0.54 -2.80 0.43
H 0.15 2.50 1.90
H -1.43 2.25 -2.05
H 1.98 1.39 -1.80
H -2.18 -3.31 -0.81
H -1.52 2.04 1.53
C -1.27 1.26 -1.63
H 0.17 -3.17 1.16
H 2.38 2.11 -0.24
H 1.44 3.02 -1.42
C 1.46 -0.53 1.27
N 2.66 -2.84 1.66

Rotational constants (GHz): 1.017, 0.606, 0.439